# Calculated bonds broken and formed (gas phase, 298.15 K, bond dissociation enthalpies in kcal/mol, machine-learned potential, ±0.5 kcal/mol)

CC(C)CC(Br)CN + bromine, BrBr -> NCC(Br)Br + CC(C)CBr: ΔH -3.1 kcal/mol
  broken: C-C in CC(C)CC(Br)CN 90.0, Br-Br in bromine, BrBr 46.0
  formed: C-Br in NCC(Br)Br 67.3, C-Br in CC(C)CBr 71.8

CC(C)CCCN + water, O -> NCCCO + propane, CCC: ΔH 10.2 kcal/mol
  broken: C-C in CC(C)CCCN 87.0, O-H in water, O 118.6
  formed: C-O in NCCCO 97.0, C-H in propane, CCC 98.4

CC(CN)C(C)(C)C + hydrogen bromide, Br -> CC(C)(C)Br + CCCN: ΔH -0.5 kcal/mol
  broken: C-C in CC(CN)C(C)(C)C 82.5, Br-H in hydrogen bromide, Br 87.2
  formed: C-Br in CC(C)(C)Br 71.1, C-H in CCCN 99.1

CC(CN)C(N)=O + chloromethane, CCl -> CCC(C)C(N)=O + NCl: ΔH 20.4 kcal/mol
  broken: C-N in CC(CN)C(N)=O 88.7, C-Cl in chloromethane, CCl 83.6
  formed: C-C in CCC(C)C(N)=O 90.6, N-Cl in NCl 61.3

CC(CN)CC#N + chloromethane, CCl -> CC(C)CC#N + NCCl: ΔH -4.9 kcal/mol
  broken: C-C in CC(CN)CC#N 83.6, C-Cl in chloromethane, CCl 83.6
  formed: C-C in CC(C)CC#N 90.2, C-Cl in NCCl 81.9

CC(CN)CC(N)=O + hydrogen, [H][H] -> ammonia, N + CC(C)CC(N)=O: ΔH -17.1 kcal/mol
  broken: N-C in CC(CN)CC(N)=O 87.9, H-H in hydrogen, [H][H] 104.1
  formed: N-H in ammonia, N 107.2, C-H in CC(C)CC(N)=O 101.9